Computed reaction enthalpies from bond strengths (gas phase, 298.15 K, bond dissociation enthalpies in kJ/mol, from a machine-learned potential, ±2 kJ/mol)

CC(=O)OC1CN(C=O)CCO1 + hydrogen bromide, Br → CC(=O)OC1CN(Br)CCO1 + formaldehyde, C=O: ΔH 192.7 kJ/mol
  broken: N-C in CC(=O)OC1CN(C=O)CCO1 396.7, Br-H in hydrogen bromide, Br 364.7
  formed: N-Br in CC(=O)OC1CN(Br)CCO1 200.2, C-H in formaldehyde, C=O 368.5

CC(=O)OC1CN(OC(C)=O)CCO1 + hydrogen sulfide, S → CC(=O)OS + CC(=O)ON1CCOCC1: ΔH 97.7 kJ/mol
  broken: O-C in CC(=O)OC1CN(OC(C)=O)CCO1 376.4, S-H in hydrogen sulfide, S 380.5
  formed: O-S in CC(=O)OS 255.4, C-H in CC(=O)ON1CCOCC1 403.8